Calculated positions (Å) and forces (eV/Å, ±0.009), distorted molecules. Atoms in the order of the SMILES, hydrogens last

C#C[C@@H]1CO[C@@H](OS(=O)(=O)O)C1

Energy above the relaxed shape: 2.283 eV

{"atoms": ["C", "C", "C", "C", "O", "C", "O", "S", "O", "O", "O", "C", "H", "H", "H", "H", "H", "H", "H", "H"],
 "positions": [[-1.293, 2.847, 2.345], [-0.941, 2.082, 1.614], [-0.479, 1.114, 0.545], [-1.412, -0.131, 0.506], [-0.459, -1.188, 0.153], [0.845, -0.783, 0.096], [1.132, -0.338, -1.227], [1.278, -1.559, -2.224], [1.76, -0.978, -3.558], [1.815, -2.643, -1.671], [-0.326, -1.748, -2.561], [0.899, 0.567, 0.909], [-1.703, 3.707, 3.006], [-0.465, 1.651, -0.383], [-2.141, 0.014, -0.265], [-1.8, -0.366, 1.43], [1.451, -1.503, 0.457], [-0.646, -1.979, -1.674], [0.896, 0.322, 2.012], [1.717, 1.184, 0.72]],
 "forces": [[-4.955, 10.563, 9.453], [4.043, -8.824, -9.103], [-0.831, 1.125, 2.584], [3.27, 1.164, -2.059], [-1.503, -1.147, 0.154], [-1.882, 5.216, 0.802], [1.277, -1.069, -0.294], [-3.716, 9.053, -11.053], [-1.178, -2.155, 5.361], [3.005, -6.029, 3.662], [2.036, -0.523, 1.047], [-1.82, -2.754, 1.224], [1.135, -2.343, -1.559], [-0.017, 0.008, -0.587], [-0.468, -0.394, -0.326], [-0.984, -0.449, 1.893], [2.069, -2.464, 0.604], [-0.735, -0.04, -0.011], [0.044, 0.133, -1.141], [1.208, 0.928, -0.651]]}

Bond to hydrogen, length, relaxed length, force on H away from its neighbour:
C1–H13 1.160 1.062 -3.028
C3–H14 1.072 1.090 0.512
C4–H15 1.071 1.087 0.500
C4–H16 1.029 1.088 2.173
C6–H17 1.008 1.085 3.220
O11–H18 0.971 0.974 0.242
C12–H19 1.130 1.088 -1.143
C12–H20 1.042 1.085 1.616

C=CO[C@@H](/C=C/C(=C)C)C1CCC1

Energy above the relaxed shape: 0.337 eV

{"atoms": ["C", "C", "O", "C", "C", "C", "C", "C", "C", "C", "C", "C", "C", "H", "H", "H", "H", "H", "H", "H", "H", "H", "H", "H", "H", "H", "H", "H", "H", "H", "H"],
 "positions": [[0.639, -0.252, 3.224], [1.63, 0.404, 2.593], [1.848, 0.525, 1.238], [0.906, -0.113, 0.342], [-0.376, 0.625, 0.289], [-1.568, 0.041, 0.388], [-2.835, 0.713, 0.224], [-3.987, 0.015, 0.263], [-2.858, 2.177, -0.045], [1.625, -0.166, -0.984], [0.965, -0.971, -2.133], [2.387, -1.443, -2.55], [2.863, -1.021, -1.139], [-0.121, -0.756, 2.694], [0.663, -0.297, 4.254], [2.401, 0.883, 3.13], [0.739, -1.145, 0.681], [-0.276, 1.7, 0.149], [-1.664, -1.031, 0.515], [-4.987, 0.493, 0.229], [-3.968, -1.06, 0.423], [-3.895, 2.607, -0.086], [-2.298, 2.433, -0.934], [-2.352, 2.751, 0.796], [1.807, 0.883, -1.36], [0.397, -1.841, -1.675], [0.285, -0.463, -2.832], [2.733, -0.769, -3.345], [2.527, -2.473, -2.876], [2.883, -1.875, -0.452], [3.844, -0.545, -1.071]],
 "forces": [[1.116, 0.664, -1.989], [-0.992, -0.811, -0.875], [-0.406, -0.136, 0.61], [0.785, -0.247, 0.476], [0.278, 0.376, 0.03], [-0.26, -0.301, -0.4], [-1.088, 0.257, -0.2], [-0.487, 0.04, 0.359], [-0.226, 1.592, 1.557], [-0.637, 1.457, -0.929], [-0.939, -1.357, 0.856], [-0.434, 0.598, -0.383], [1.117, -0.539, -0.139], [-0.694, -0.375, -0.321], [-0.017, -0.024, 1.889], [0.704, 0.517, 0.404], [0.003, 0.062, 0.035], [-0.125, -0.122, -0.023], [0.299, -0.105, 0.133], [0.897, -0.295, -0.197], [-0.032, 0.136, 0.006], [0.954, -0.633, -0.208], [-0.04, 0.029, -0.341], [-0.452, -0.715, -0.867], [-0.046, -0.928, 0.531], [0.51, 0.899, -0.532], [0.441, -0.136, 0.146], [0.277, -0.191, 0.308], [-0.081, 0.093, 0.121], [-0.226, 0.117, -0.079], [-0.201, 0.077, 0.025]]}

Bond to hydrogen, length, relaxed length, force on H away from its neighbour:
C1–H14 1.055 1.076 0.841
C1–H15 1.031 1.079 1.887
C2–H16 1.055 1.082 0.955
C4–H17 1.099 1.096 -0.048
C5–H18 1.089 1.084 -0.129
C6–H19 1.084 1.087 0.093
C8–H20 1.109 1.081 -0.930
C8–H21 1.087 1.082 -0.134
C9–H22 1.123 1.087 -1.115
C9–H23 1.081 1.092 0.266
C9–H24 1.137 1.090 -1.203
C10–H25 1.129 1.091 -1.046
C11–H26 1.135 1.091 -1.159
C11–H27 1.100 1.087 -0.428
C12–H28 1.098 1.089 -0.253
C12–H29 1.089 1.087 -0.135
C13–H30 1.096 1.090 -0.145
C13–H31 1.093 1.086 -0.145

C=C[C@@H](CC(C)=O)C[C@H](C=C)C(=C)C

Energy above the relaxed shape: 2.737 eV

{"atoms": ["C", "C", "C", "C", "C", "C", "O", "C", "C", "C", "C", "C", "C", "C", "H", "H", "H", "H", "H", "H", "H", "H", "H", "H", "H", "H", "H", "H", "H", "H", "H", "H", "H", "H"],
 "positions": [[1.971, -1.263, 1.094], [1.836, -0.356, 0.117], [0.825, 0.795, -0.038], [1.588, 2.017, -0.252], [2.507, 2.397, 0.821], [1.985, 2.419, 2.236], [3.727, 2.653, 0.567], [-0.169, 0.382, -1.194], [-0.968, -0.787, -1.032], [-1.769, -1.098, -2.23], [-1.715, -2.262, -2.93], [-1.946, -0.809, 0.217], [-2.419, 0.339, 0.734], [-2.179, -2.161, 0.754], [1.222, -1.139, 1.996], [2.736, -2.041, 1.149], [2.533, -0.478, -0.785], [0.247, 0.749, 0.916], [0.788, 2.813, -0.323], [2.077, 2.05, -1.155], [1.158, 2.88, 2.276], [1.87, 1.371, 2.712], [2.75, 2.883, 2.916], [0.458, 0.345, -2.056], [-0.793, 1.251, -1.349], [-0.377, -1.62, -0.839], [-2.517, -0.244, -2.435], [-2.382, -2.272, -3.861], [-1.071, -2.926, -2.728], [-3.066, 0.156, 1.613], [-2.052, 1.275, 0.364], [-2.994, -2.101, 1.583], [-2.69, -2.808, -0.076], [-1.327, -2.742, 1.177]],
 "forces": [[-1.958, 1.064, 1.878], [1.119, -0.67, -1.742], [-0.84, -4.624, 1.406], [-2.718, 2.616, 0.517], [4.327, 0.273, 0.553], [7.029, -4.187, 1.307], [-3.587, -0.593, 0.714], [2.142, 3.723, 0.848], [-2.539, -1.765, 1.955], [-1.55, 0.405, -0.963], [-6.042, 7.15, -2.574], [1.819, 1.259, -1.183], [-0.179, -2.168, 0.78], [-3.123, -1.736, 0.447], [1.661, -0.545, -1.651], [-0.38, 0.346, -0.183], [-0.871, 0.322, 1.232], [0.356, 0.617, -0.603], [0.815, -0.19, 0.103], [1.27, -0.19, -2.088], [-6.281, 3.372, 0.489], [0.0, 1.394, -1.237], [-0.737, -0.142, -0.876], [0.316, -0.341, -0.968], [-0.401, 0.431, -0.198], [1.489, -1.563, 0.218], [1.059, -1.617, -0.223], [1.161, -0.576, 1.527], [4.597, -5.14, 1.357], [0.342, 1.052, -0.55], [-0.452, 0.484, 0.106], [1.401, -0.151, -1.205], [1.101, 0.907, 1.366], [-0.344, 0.787, -0.556]]}

Bond to hydrogen, length, relaxed length, force on H away from its neighbour:
C1–H15 1.179 1.083 -2.376
C1–H16 1.092 1.081 -0.522
C2–H17 1.146 1.086 -1.533
C3–H18 1.116 1.092 -0.725
C4–H19 1.131 1.093 -0.717
C4–H20 1.027 1.091 2.433
C6–H21 0.948 1.090 7.142
C6–H22 1.157 1.090 -1.772
C6–H23 1.124 1.085 -1.090
C8–H24 1.067 1.094 0.980
C8–H25 1.081 1.093 0.606
C9–H26 1.039 1.093 2.140
C10–H27 1.154 1.086 -1.844
C11–H28 1.145 1.080 -1.912
C11–H29 0.947 1.082 7.021
C13–H30 1.107 1.081 -0.811
C13–H31 1.071 1.082 0.231
C14–H32 1.164 1.087 -1.847
C14–H33 1.170 1.090 -1.952
C14–H34 1.115 1.092 -0.884